Computed conformers (gas phase, atoms numbered as in the SMILES, hydrogens last, machine-learned potential, ±0.004 eV)

**C[C@@H]1C[C@H](Oc2nc([P@@](C)COC(F)(F)F)n[nH]2)CC[C@@H]1Cl**

conformer: shape | ΔE (eV)
- 1: C3-C4-O5-C6 71°; C4-O5-C6-N7 6°; N7-C8-P9-C10 -156°; C8-P9-C11-O12 -54°; P9-C11-O12-C13 170°; C1 on C2 axial; O5 on C4 axial; Cl22 on C21 equatorial | 0.000
- 2: C3-C4-O5-C6 75°; C4-O5-C6-N7 4°; N7-C8-P9-C10 -54°; C8-P9-C11-O12 76°; P9-C11-O12-C13 -173°; C1 on C2 axial; O5 on C4 axial; Cl22 on C21 equatorial | 0.103
- 3: C3-C4-O5-C6 160°; C4-O5-C6-N7 -4°; N7-C8-P9-C10 57°; C8-P9-C11-O12 -177°; P9-C11-O12-C13 173°; C1 on C2 axial; O5 on C4 axial; Cl22 on C21 equatorial | 0.122
- 4: C3-C4-O5-C6 72°; C4-O5-C6-N7 5°; N7-C8-P9-C10 -180°; C8-P9-C11-O12 77°; P9-C11-O12-C13 -149°; C1 on C2 axial; O5 on C4 axial; Cl22 on C21 equatorial | 0.122
- 5: C3-C4-O5-C6 73°; C4-O5-C6-N7 10°; N7-C8-P9-C10 -41°; C8-P9-C11-O12 159°; P9-C11-O12-C13 76°; C1 on C2 axial; O5 on C4 axial; Cl22 on C21 equatorial | 0.181

**NC(=O)[C@@H]1CCCC[C@H]1Br**

- 1: H11-N1-C2-O3 12°; N1-C2-C4-C5 -118°; C2 on C4 equatorial; Br10 on C9 equatorial | 0.000
- 2: H11-N1-C2-O3 169°; N1-C2-C4-C5 -63°; C2 on C4 axial; Br10 on C9 axial | 0.080
- 3: H11-N1-C2-O3 -12°; N1-C2-C4-C5 108°; C2 on C4 equatorial; Br10 on C9 equatorial | 0.083
- 4: H11-N1-C2-O3 -8°; N1-C2-C4-C5 -166°; C2 on C4 axial; Br10 on C9 axial | 0.123
- 5: H11-N1-C2-O3 166°; N1-C2-C4-C5 -104° | 0.262

**N#C[C@@](N)(CC1CCC1)C1CC1**

- 1: C2-C3-N4-H13 57°; C2-C3-C5-C6 -60°; C3-C5-C6-C7 179°; C2-C3-C10-C11 38° | 0.000
- 2: C2-C3-N4-H13 57°; C2-C3-C5-C6 62°; C3-C5-C6-C7 -178°; C2-C3-C10-C11 42° | 0.009
- 3: C2-C3-N4-H13 -63°; C2-C3-C5-C6 59°; C3-C5-C6-C7 -176°; C2-C3-C10-C11 -27° | 0.014
- 4: C2-C3-N4-H13 69°; C2-C3-C5-C6 -58°; C3-C5-C6-C7 -77°; C2-C3-C10-C11 93° | 0.052
- 5: C2-C3-N4-H13 -48°; C2-C3-C5-C6 62°; C3-C5-C6-C7 81°; C2-C3-C10-C11 168° | 0.057

**COc1ccc(CC(=O)N(C)C[Si](C)(C)C)cc1**

- 1: C1-O2-C3-C4 -180°; C5-C6-C7-C8 125°; C6-C7-C8-O9 96°; C7-C8-N10-C11 -179°; C8-N10-C12-Si13 111° | 0.000
- 2: C1-O2-C3-C4 -1°; C5-C6-C7-C8 48°; C6-C7-C8-O9 -101°; C7-C8-N10-C11 3°; C8-N10-C12-Si13 83° | 0.017
- 3: C1-O2-C3-C4 0°; C5-C6-C7-C8 -134°; C6-C7-C8-O9 -103°; C7-C8-N10-C11 4°; C8-N10-C12-Si13 85° | 0.020
- 4: C1-O2-C3-C4 0°; C5-C6-C7-C8 141°; C6-C7-C8-O9 108°; C7-C8-N10-C11 6°; C8-N10-C12-Si13 94° | 0.045
- 5: C1-O2-C3-C4 178°; C5-C6-C7-C8 127°; C6-C7-C8-O9 101°; C7-C8-N10-C11 7°; C8-N10-C12-Si13 93° | 0.046

**NC(=O)CC(=O)/C=C\CCl**

- 1: H11-N1-C2-O3 8°; N1-C2-C4-C5 43°; C2-C4-C5-O6 -44°; C4-C5-C7-C8 163°; C7-C8-C9-Cl10 -154°; hydrogen bond N1-H···O6 2.03 Å | 0.000
- 2: H11-N1-C2-O3 -168°; N1-C2-C4-C5 -29°; C2-C4-C5-O6 23°; C4-C5-C7-C8 179°; C7-C8-C9-Cl10 -175°; hydrogen bond N1-H···O6 1.97 Å | 0.000
- 3: H11-N1-C2-O3 167°; N1-C2-C4-C5 45°; C2-C4-C5-O6 -48°; C4-C5-C7-C8 158°; C7-C8-C9-Cl10 -143°; hydrogen bond N1-H···O6 2.04 Å | 0.002
- 4: H11-N1-C2-O3 -7°; N1-C2-C4-C5 -90°; C2-C4-C5-O6 108°; C4-C5-C7-C8 -163°; C7-C8-C9-Cl10 145° | 0.037

**CC(=O)c1nc2ccc(C(C)(C)C)cc2[nH]1**

- 1: C1-C2-C4-N5 0°; C8-C9-C10-C11 -180° | 0.000
- 2: C1-C2-C4-N5 2°; C8-C9-C10-C11 126° | 0.032